Computed acidities (isolated molecules, 298.15 K, from a machine-learned potential, ±0.6 kcal/mol):

NC(=O)ON=Cc1cccc2ncnnc12

ion formed: atom; deprotonation enthalpy (kcal/mol)
- [NH-]C(=O)ON=Cc1cccc2ncnnc12: N; 349.1

COC(=O)OCC(N)=O

- COC(=O)OCC([NH-])=O: N; 353.6
- COC(=O)O[CH-]C(N)=O: C; 370.1

Cn1cc(NS(=O)(=O)c2ccncn2)cn1

- Cn1cc([N-]S(=O)(=O)c2ccncn2)cn1: N; 331.0

OCC1CCN(c2ccccc2)CC1

- [O-]CC1CCN(c2ccccc2)CC1: O; 365.9

CS(=O)(=O)c1ccncc1Cc1ccccc1

- [CH2-]S(=O)(=O)c1ccncc1Cc1ccccc1: C; 355.3

CC(=O)c1nnc[nH]1

- CC(=O)c1nnc[n-]1: N; 331.9
- [CH2-]C(=O)c1nnc[nH]1: C; 352.1

CSCNC(=O)c1cccc(Cl)c1

- CSC[N-]C(=O)c1cccc(Cl)c1: N; 342.5

CS(=O)(=O)CN=Cc1ccc([N+](=O)[O-])cc1

- CS(=O)(=O)[CH-]N=Cc1ccc([N+](=O)[O-])cc1: C; 332.5
- [CH2-]S(=O)(=O)CN=Cc1ccc([N+](=O)[O-])cc1: C; 357.1

O=C(CO)CCCO

- O=C([CH-]CCO)CO: C; 346.7
- O=C([CH-]O)CCCO: C; 349.3
- O=C(CO)CCC[O-]: O; 350.2
- O=C(C[O-])CCCO: O; 353.3